Reaction enthalpies from bond strengths, calculated (gas phase, 298.15 K, bond dissociation enthalpies in kcal/mol, from a machine-learned potential, ±0.4 kcal/mol):

CC(C)(Br)CO + O -> CC(C)(O)Br + CO
Broken: C-C in CC(C)(Br)CO 86.8, O-H in O 118.6
Formed: C-O in CC(C)(O)Br 97.2, C-H in CO 96.0
ΔH = 205.4 - 193.2 = 12.2 kcal/mol